Computed conformers (gas phase, atoms numbered as in the SMILES, hydrogens last, ±0.4 kJ/mol):

**CN(C)CC(=O)N(C)CS**

{"conformer": "1", "shape": "C1-N2-C4-C5 -65°; N2-C4-C5-O6 110°; C4-C5-N7-C8 175°; C5-N7-C9-S10 96°; N7-C9-S10-H24 -76°", "delta_e_kj_per_mol": 0.0}
{"conformer": "2", "shape": "C1-N2-C4-C5 177°; N2-C4-C5-O6 122°; C4-C5-N7-C8 -18°; C5-N7-C9-S10 79°; N7-C9-S10-H24 -72°", "delta_e_kj_per_mol": 0.2}
{"conformer": "3", "shape": "C1-N2-C4-C5 176°; N2-C4-C5-O6 121°; C4-C5-N7-C8 -174°; C5-N7-C9-S10 -81°; N7-C9-S10-H24 -70°", "delta_e_kj_per_mol": 4.3}
{"conformer": "4", "shape": "C1-N2-C4-C5 61°; N2-C4-C5-O6 -113°; C4-C5-N7-C8 -9°; C5-N7-C9-S10 87°; N7-C9-S10-H24 78°", "delta_e_kj_per_mol": 7.3}
{"conformer": "5", "shape": "C1-N2-C4-C5 -69°; N2-C4-C5-O6 -4°; C4-C5-N7-C8 20°; C5-N7-C9-S10 -78°; N7-C9-S10-H24 72°", "delta_e_kj_per_mol": 10.8}

**CN(C)CC(=O)N(C)CS(C)(=O)=O**

{"conformer": "1", "shape": "C1-N2-C4-C5 -174°; N2-C4-C5-O6 -114°; C4-C5-N7-C8 7°; C5-N7-C9-S10 -93°; N7-C9-S10-C11 73°", "delta_e_kj_per_mol": 0.0}
{"conformer": "2", "shape": "C1-N2-C4-C5 179°; N2-C4-C5-O6 -119°; C4-C5-N7-C8 0°; C5-N7-C9-S10 93°; N7-C9-S10-C11 -77°", "delta_e_kj_per_mol": 1.3}
{"conformer": "3", "shape": "C1-N2-C4-C5 -64°; N2-C4-C5-O6 -4°; C4-C5-N7-C8 -6°; C5-N7-C9-S10 94°; N7-C9-S10-C11 -71°", "delta_e_kj_per_mol": 7.0}
{"conformer": "4", "shape": "C1-N2-C4-C5 172°; N2-C4-C5-O6 110°; C4-C5-N7-C8 -173°; C5-N7-C9-S10 118°; N7-C9-S10-C11 -55°", "delta_e_kj_per_mol": 7.5}

**CN(C)CC(=O)N(C)C[S@@](C)=O**

{"conformer": "1", "shape": "C1-N2-C4-C5 173°; N2-C4-C5-O6 109°; C4-C5-N7-C8 -4°; C5-N7-C9-S10 102°; N7-C9-S10-C11 -58°", "delta_e_kj_per_mol": 0.0}
{"conformer": "2", "shape": "C1-N2-C4-C5 63°; N2-C4-C5-O6 -119°; C4-C5-N7-C8 177°; C5-N7-C9-S10 91°; N7-C9-S10-C11 179°", "delta_e_kj_per_mol": 2.1}
{"conformer": "3", "shape": "C1-N2-C4-C5 -165°; N2-C4-C5-O6 -109°; C4-C5-N7-C8 -5°; C5-N7-C9-S10 103°; N7-C9-S10-C11 -50°", "delta_e_kj_per_mol": 2.4}
{"conformer": "4", "shape": "C1-N2-C4-C5 64°; N2-C4-C5-O6 4°; C4-C5-N7-C8 4°; C5-N7-C9-S10 106°; N7-C9-S10-C11 -59°", "delta_e_kj_per_mol": 5.4}
{"conformer": "5", "shape": "C1-N2-C4-C5 -63°; N2-C4-C5-O6 115°; C4-C5-N7-C8 2°; C5-N7-C9-S10 -88°; N7-C9-S10-C11 179°", "delta_e_kj_per_mol": 5.6}

**CN(C)CC(=O)N(C)Cc1ccc(F)cc1**

{"conformer": "1", "shape": "C1-N2-C4-C5 -60°; N2-C4-C5-O6 112°; C4-C5-N7-C8 5°; C5-N7-C9-C10 -94°; N7-C9-C10-C11 -102°", "delta_e_kj_per_mol": 0.0}
{"conformer": "2", "shape": "C1-N2-C4-C5 176°; N2-C4-C5-O6 118°; C4-C5-N7-C8 -12°; C5-N7-C9-C10 93°; N7-C9-C10-C11 -71°", "delta_e_kj_per_mol": 0.1}
{"conformer": "3", "shape": "C1-N2-C4-C5 -178°; N2-C4-C5-O6 -114°; C4-C5-N7-C8 -5°; C5-N7-C9-C10 92°; N7-C9-C10-C11 100°", "delta_e_kj_per_mol": 0.2}
{"conformer": "4", "shape": "C1-N2-C4-C5 175°; N2-C4-C5-O6 115°; C4-C5-N7-C8 -179°; C5-N7-C9-C10 128°; N7-C9-C10-C11 -66°", "delta_e_kj_per_mol": 1.6}

**CN(C)CC(=O)N(C)Cc1ccncc1**

{"conformer": "1", "shape": "C1-N2-C4-C5 -62°; N2-C4-C5-O6 114°; C4-C5-N7-C8 -177°; C5-N7-C9-C10 -90°; N7-C9-C10-C11 14°", "delta_e_kj_per_mol": 0.0}
{"conformer": "2", "shape": "C1-N2-C4-C5 176°; N2-C4-C5-O6 118°; C4-C5-N7-C8 -12°; C5-N7-C9-C10 96°; N7-C9-C10-C11 114°", "delta_e_kj_per_mol": 0.5}
{"conformer": "3", "shape": "C1-N2-C4-C5 -176°; N2-C4-C5-O6 -114°; C4-C5-N7-C8 -6°; C5-N7-C9-C10 90°; N7-C9-C10-C11 98°", "delta_e_kj_per_mol": 1.0}
{"conformer": "4", "shape": "C1-N2-C4-C5 -66°; N2-C4-C5-O6 108°; C4-C5-N7-C8 -2°; C5-N7-C9-C10 -114°; N7-C9-C10-C11 -144°", "delta_e_kj_per_mol": 1.6}
{"conformer": "5", "shape": "C1-N2-C4-C5 -64°; N2-C4-C5-O6 118°; C4-C5-N7-C8 -178°; C5-N7-C9-C10 131°; N7-C9-C10-C11 128°", "delta_e_kj_per_mol": 2.0}

**CN(C)CN(C)C(=O)CBr**

{"conformer": "1", "shape": "C1-N2-C4-N5 63°; N2-C4-N5-C6 -111°; C4-N5-C7-O8 178°; N5-C7-C9-Br10 84°", "delta_e_kj_per_mol": 0.0}
{"conformer": "2", "shape": "C1-N2-C4-N5 69°; N2-C4-N5-C6 68°; C4-N5-C7-O8 0°; N5-C7-C9-Br10 -82°", "delta_e_kj_per_mol": 0.2}
{"conformer": "3", "shape": "C1-N2-C4-N5 -167°; N2-C4-N5-C6 68°; C4-N5-C7-O8 -176°; N5-C7-C9-Br10 -80°", "delta_e_kj_per_mol": 2.0}
{"conformer": "4", "shape": "C1-N2-C4-N5 70°; N2-C4-N5-C6 63°; C4-N5-C7-O8 -2°; N5-C7-C9-Br10 78°", "delta_e_kj_per_mol": 2.4}
{"conformer": "5", "shape": "C1-N2-C4-N5 -62°; N2-C4-N5-C6 91°; C4-N5-C7-O8 0°; N5-C7-C9-Br10 -79°", "delta_e_kj_per_mol": 3.4}